## Calculated proton affinities (isolated molecules, 298.15 K, machine-learned potential, ±0.5 kcal/mol)

### CS(=O)(=O)c1ccc(F)nn1

ion formed,atom,proton affinity (kcal/mol)
CS(=O)(=O)c1ccc(F)n[nH+]1,N,205.2
CS(=O)(=O)c1ccc(F)[nH+]n1,N,200.9
CS(=O)(=[OH+])c1ccc(F)nn1,O,190.9

### CS(=O)(=O)c1ccc(N)nn1

ion formed,atom,proton affinity (kcal/mol)
CS(=O)(=O)c1ccc(N)n[nH+]1,N,219.1
CS(=O)(=O)c1ccc(N)[nH+]n1,N,216.7
CS(=O)(=[OH+])c1ccc(N)nn1,O,202.8
CS(=O)(=O)c1ccc([NH3+])nn1,N,192.9

### CS(=O)(=O)c1ccc(O)nn1

ion formed,atom,proton affinity (kcal/mol)
CS(=O)(=O)c1ccc(O)n[nH+]1,N,211.2
CS(=O)(=O)c1ccc(O)[nH+]n1,N,207.0
CS(=O)(=[OH+])c1ccc(O)nn1,O,196.1
CS(=O)(=O)c1ccc([OH2+])nn1,O,159.9

### CSc1ccc(-c2ccccc2)nn1

ion formed,atom,proton affinity (kcal/mol)
CSc1ccc(-c2ccccc2)[nH+]n1,N,230.0
CSc1ccc(-c2ccccc2)n[nH+]1,N,227.1
C[SH+]c1ccc(-c2ccccc2)nn1,S,196.2

### CSc1ccc(Br)nn1

ion formed,atom,proton affinity (kcal/mol)
CSc1ccc(Br)[nH+]n1,N,218.8
CSc1ccc(Br)n[nH+]1,N,218.5
C[SH+]c1ccc(Br)nn1,S,189.1

### CSc1ccc(C(C)(C)C)nn1

ion formed,atom,proton affinity (kcal/mol)
CSc1ccc(C(C)(C)C)[nH+]n1,N,231.3
CSc1ccc(C(C)(C)C)n[nH+]1,N,228.2
C[SH+]c1ccc(C(C)(C)C)nn1,S,196.5

### CSc1ccc(C(N)=O)nn1

ion formed,atom,proton affinity (kcal/mol)
CSc1ccc(C(N)=O)[nH+]n1,N,218.9
CSc1ccc(C(N)=O)n[nH+]1,N,218.0
CSc1ccc(C(N)=[OH+])nn1,O,211.7
C[SH+]c1ccc(C(N)=O)nn1,S,188.8

### CSc1ccc(C)nn1

ion formed,atom,proton affinity (kcal/mol)
CSc1ccc(C)[nH+]n1,N,227.4
CSc1ccc(C)n[nH+]1,N,226.1
C[SH+]c1ccc(C)nn1,S,194.9

### CSc1ccc(C2CC2)nn1

ion formed,atom,proton affinity (kcal/mol)
CSc1ccc(C2CC2)[nH+]n1,N,229.5
CSc1ccc(C2CC2)n[nH+]1,N,227.4
C[SH+]c1ccc(C2CC2)nn1,S,195.9

### CSc1ccc(C=O)nn1

ion formed,atom,proton affinity (kcal/mol)
CSc1ccc(C=O)[nH+]n1,N,216.7
CSc1ccc(C=O)n[nH+]1,N,216.3
CSc1ccc(C=[OH+])nn1,O,200.4
C[SH+]c1ccc(C=O)nn1,S,186.4

### CSc1ccc(CN)nn1

ion formed,atom,proton affinity (kcal/mol)
CSc1ccc(CN)[nH+]n1,N,234.0
CSc1ccc(CN)n[nH+]1,N,227.6
CSc1ccc(C[NH3+])nn1,N,225.7
C[SH+]c1ccc(CN)nn1,S,196.6

### CSc1ccc(Cc2ccccc2)nn1

ion formed,atom,proton affinity (kcal/mol)
CSc1ccc(Cc2ccccc2)[nH+]n1,N,232.3
CSc1ccc(Cc2ccccc2)n[nH+]1,N,227.7
C[SH+]c1ccc(Cc2ccccc2)nn1,S,196.0